**Reaction enthalpies from bond strengths (calculated, gas phase, 298.15 K, bond dissociation enthalpies in kcal/mol, ±0.6 kcal/mol)**

CC(C)(C)C1CC(c2ccccc2)CCC1F + [H][H] (hydrogen) -> CC(C)(C)C1CCCCC1F + c1ccccc1 (benzene): ΔH -5.3 kcal/mol
  broken: C-C in CC(C)(C)C1CC(c2ccccc2)CCC1F 102.5, H-H in [H][H] (hydrogen) 104.1
  formed: C-H in CC(C)(C)C1CCCCC1F 99.3, C-H in c1ccccc1 (benzene) 112.6